**Calculated conformers (isolated molecules, atoms numbered as in the SMILES, hydrogens last, from a machine-learned potential, ±0.4 kJ/mol)**

**NN[C@@H](Cc1cnns1)C[C@H]1NCCCN[C@H]1B(O)O**

conformer  shape                                                                                                                          relative energy (kJ/mol)
1          H21-N1-N2-C3 -156°; N1-N2-C3-C4 71°; N2-C3-C4-C5 66°; C3-C4-C5-C6 128°; N2-C3-C10-C11 -176°; hydrogen bond O20-H···N12 2.02 Å  0.00
2          H21-N1-N2-C3 151°; N1-N2-C3-C4 82°; N2-C3-C4-C5 -57°; C3-C4-C5-C6 106°; N2-C3-C10-C11 57°; hydrogen bond O19-H···N16 2.05 Å    25.44
3          H21-N1-N2-C3 84°; N1-N2-C3-C4 74°; N2-C3-C4-C5 -170°; C3-C4-C5-C6 13°; N2-C3-C10-C11 83°                                       31.97
4          H21-N1-N2-C3 148°; N1-N2-C3-C4 -70°; N2-C3-C4-C5 -60°; C3-C4-C5-C6 -141°; N2-C3-C10-C11 60°; hydrogen bond N2-H···O20 2.30 Å   39.13
5          H21-N1-N2-C3 -87°; N1-N2-C3-C4 -60°; N2-C3-C4-C5 -59°; C3-C4-C5-C6 89°; N2-C3-C10-C11 159°                                     50.76

**CC(=O)[C@@]12CCNC[C@@H]1COCC2**

conformer  shape                                                                                                                               relative energy (kJ/mol)
1          C1-C2-C4-C5 -162°; C2 on C4 axial; C13 on C4 equatorial; C10 on C9 axial; C2 on C4 equatorial; C5 on C4 axial; C8 on C9 equatorial  0.00
2          C1-C2-C4-C5 45°; C2 on C4 axial; C13 on C4 equatorial; C10 on C9 axial; C2 on C4 equatorial; C5 on C4 axial; C8 on C9 equatorial    0.25
3          C1-C2-C4-C5 -79°; C2 on C4 equatorial; C13 on C4 axial; C10 on C9 equatorial; C2 on C4 axial; C5 on C4 equatorial; C8 on C9 axial   2.90
4          C1-C2-C4-C5 55°; C2 on C4 equatorial; C13 on C4 axial; C10 on C9 equatorial; C2 on C4 axial; C5 on C4 equatorial; C8 on C9 axial    3.49

**Cc1cncc(N[C@@H]2COC[C@@]34CCCC[C@H]3[C@H]24)c1**

conformer  shape                                                                                                                                                                               relative energy (kJ/mol)
1          C5-C6-N7-C8 20°; C6-N7-C8-C9 174°; N7 on C8 axial; C13 on C12 axial; C17 on C12 equatorial; C17 on C18 equatorial; C11 on C12 axial; C18 on C12 equatorial; C18 on C17 equatorial   0.00
2          C5-C6-N7-C8 160°; C6-N7-C8-C9 -167°                                                                                                                                                 3.39
3          C5-C6-N7-C8 -20°; C6-N7-C8-C9 -166°                                                                                                                                                 5.76
4          C5-C6-N7-C8 151°; C6-N7-C8-C9 -68°; N7 on C8 axial; C13 on C12 axial; C17 on C12 equatorial; C17 on C18 equatorial; C11 on C12 axial; C18 on C12 equatorial; C18 on C17 equatorial  7.20
5          C5-C6-N7-C8 -161°; C6-N7-C8-C9 -83°                                                                                                                                                 11.83

**O=C(O)[C@@H]1CCC(=O)[C@H](C(F)(F)F)C1**

conformer  shape                                                   relative energy (kJ/mol)
1          O1-C2-O3-H15 0°; O1-C2-C4-C5 112°; C7-C9-C10-F11 178°   0.00
2          O1-C2-O3-H15 1°; O1-C2-C4-C5 11°; C7-C9-C10-F11 60°     0.23
3          O1-C2-O3-H15 0°; O1-C2-C4-C5 -104°; C7-C9-C10-F11 -63°  2.92
4          O1-C2-O3-H15 0°; O1-C2-C4-C5 9°; C7-C9-C10-F11 -59°     12.48
5          O1-C2-O3-H15 0°; O1-C2-C4-C5 94°; C7-C9-C10-F11 63°     12.99

**COc1ccc(COCOCC(C)(C)C)cc1**

conformer  shape                                                                                        relative energy (kJ/mol)
1          C1-O2-C3-C4 180°; C5-C6-C7-O8 -61°; C6-C7-O8-C9 -61°; C7-O8-C9-O10 -60°; O8-C9-O10-C11 -66°  0.00
2          C1-O2-C3-C4 179°; C5-C6-C7-O8 130°; C6-C7-O8-C9 -91°; C7-O8-C9-O10 68°; O8-C9-O10-C11 69°    0.65
3          C1-O2-C3-C4 180°; C5-C6-C7-O8 111°; C6-C7-O8-C9 -93°; C7-O8-C9-O10 65°; O8-C9-O10-C11 64°    1.68
4          C1-O2-C3-C4 0°; C5-C6-C7-O8 -111°; C6-C7-O8-C9 54°; C7-O8-C9-O10 60°; O8-C9-O10-C11 -170°    8.62

**C1CN[C@@H]2CSCN[C@@H]2C1**

conformer  shape                                                                      relative energy (kJ/mol)
1          C5 on C4 equatorial; N8 on C9 axial; N3 on C4 axial; C10 on C9 equatorial  0.00
2          C5 on C4 axial; N8 on C9 equatorial; N3 on C4 equatorial; C10 on C9 axial  19.28
3          differs in other angles                                                    22.32
4          differs in other angles                                                    27.98